Binding of pairs of molecules (computed, isolated molecules, best geometry found, against the relaxed molecules far apart, machine-learned potential, ±0.1 kcal/mol):

pair	interaction energy (kcal/mol)	closest contact
hydrogen bromide, Br with cyclopentadiene, C1=CCC=C1	-4.1	H···C 2.39 Å
[O-][N+]#CCCO with pyrrole, c1cc[nH]c1	-11.7	O···H 2.05 Å
O=C(O)OCBr with acetone, CC(C)=O	-11.6	H···O 1.71 Å
carbon dioxide, O=C=O with acrolein, C=CC=O	-3.3	O···H 2.64 Å